# Reaction energies, calculated (isolated molecules, 298.15 K, machine-learned potential, ±0.7 kcal/mol)

reaction	type	ΔH (kcal/mol)	ΔG (kcal/mol)
Nc1cc(Br)nc(N)c1[N+](=O)[O-] + O -> Nc1cc(N)nc(Br)c1 + O[N+](=O)[O-]	reverse of the nitration of the aromatic ring with nitric acid	33.0	31.5
Nc1cc(N)c([N+](=O)[O-])c(Br)n1 + O -> Nc1cc(N)nc(Br)c1 + O[N+](=O)[O-]	reverse of the nitration of the aromatic ring with nitric acid	24.8	23.1
Nc1cc(Br)nc(N)c1Cl + Cl -> Nc1cc(N)nc(Br)c1 + ClCl	reverse of the chlorination of the aromatic ring	30.5	29.8
Nc1cc(N)nc(Cl)c1 + Br -> Nc1cc(N)nc(Br)c1 + Cl	reverse of the exchange of bromine for chlorine	-0.6	-0.6